**Calculated bond dissociation enthalpies of NCCC(O)(O)Br (isolated molecules, 298.15 K, some bonds left out, ±1.8 kJ/mol)**

bond: radicals formed, bond dissociation enthalpy (kJ/mol)
C-Br: NCC[C](O)O + [Br], 294
C-C: [CH2]N + [CH2]C(O)(O)Br, 373
C-N: [NH2] + [CH2]CC(O)(O)Br, 381
C-H: N[CH]CC(O)(O)Br + [H], 395
C-C: [CH2]CN + O[C](O)Br, 401
N-H: [NH]CCC(O)(O)Br + [H], 423
C-O: NCC[C](O)Br + [OH], 426